Bond dissociation enthalpy by substituent (calculated, isolated molecules, 298.15 K, from a machine-learned potential, ±0.5 kcal/mol)

substituent,molecule,product,bond dissociation enthalpy (kcal/mol)
carbamoyl,NC(=O)c1ccc(C(N)=O)cc1,NC(=O)c1[c]cc(C(N)=O)cc1 + [H],111.0
isopropenyl,C=C(C)c1ccc(C(N)=O)cc1,C=C(C)c1[c]cc(C(N)=O)cc1 + [H],111.9
cyclobutyl,NC(=O)c1ccc(C2CCC2)cc1,NC(=O)c1c[c]c(C2CCC2)cc1 + [H],112.2
methoxy,COc1ccc(C(N)=O)cc1,COc1[c]cc(C(N)=O)cc1 + [H],112.6
fluoromethyl,NC(=O)c1ccc(CF)cc1,NC(=O)c1c[c]c(CF)cc1 + [H],112.7
hydroxymethyl,NC(=O)c1ccc(CO)cc1,NC(=O)c1c[c]c(CO)cc1 + [H],112.8
H,NC(=O)c1ccccc1 (carbamoylbenzene),NC(=O)c1c[c]ccc1 + [H],112.9
methylthio,CSc1ccc(C(N)=O)cc1,CSc1[c]cc(C(N)=O)cc1 + [H],113.5
acetoxy,CC(=O)Oc1ccc(C(N)=O)cc1,CC(=O)Oc1[c]cc(C(N)=O)cc1 + [H],113.7
methoxycarbonyl,COC(=O)c1ccc(C(N)=O)cc1,COC(=O)c1[c]cc(C(N)=O)cc1 + [H],113.9
carboxy,NC(=O)c1ccc(C(=O)O)cc1,NC(=O)c1c[c]c(C(=O)O)cc1 + [H],114.1
cyano,N#Cc1ccc(C(N)=O)cc1,N#Cc1[c]cc(C(N)=O)cc1 + [H],114.7